Acidities, computed (gas phase, 298.15 K, ±0.5 kcal/mol)

**ONC#Cc1nnc(CCC2NCOC3CCCCC23)s1**

ion formed	atom	deprotonation enthalpy (kcal/mol)
O[N-]C#Cc1nnc(CCC2NCOC3CCCCC23)s1	N	333.1
[O-]NC#Cc1nnc(CCC2NCOC3CCCCC23)s1	O	346.9
ONC#Cc1nnc(CCC2[N-]COC3CCCCC23)s1	N	370.9

**ONC(Cc1cc(Cl)ccn1)c1ccsc1**

ion formed	atom	deprotonation enthalpy (kcal/mol)
[O-]NC(Cc1cc(Cl)ccn1)c1ccsc1	O	366.6
O[N-]C(Cc1cc(Cl)ccn1)c1ccsc1	N	376.6

**ONC(OCOc1ccccc1)c1ccccc1**

ion formed	atom	deprotonation enthalpy (kcal/mol)
[O-]NC(OCOc1ccccc1)c1ccccc1	O	361.4

**ONC1(B(O)O)CCCCCCO1**

ion formed	atom	deprotonation enthalpy (kcal/mol)
[O-]B(O)C1(NO)CCCCCCO1	O	347.6
O[N-]C1(B(O)O)CCCCCCO1	N	369.8

**ONC12CCSCC1CC2**

ion formed	atom	deprotonation enthalpy (kcal/mol)
[O-]NC12CCSCC1CC2	O	370.3
O[N-]C12CCSCC1CC2	N	376.8

**ONC1CC(Cl)N1**

ion formed	atom	deprotonation enthalpy (kcal/mol)
[O-]NC1CC(Cl)N1	O	364.4

**ONC1CCCC(O)N1**

ion formed	atom	deprotonation enthalpy (kcal/mol)
[O-]C1CCCC(NO)N1	O	366.3
[O-]NC1CCCC(O)N1	O	369.3
ONC1CCCC(O)[N-]1	N	372.8
O[N-]C1CCCC(O)N1	N	380.6

**ONC1CCCCN1**

ion formed	atom	deprotonation enthalpy (kcal/mol)
[O-]NC1CCCCN1	O	374.1
ONC1CCCC[N-]1	N	375.4
O[N-]C1CCCCN1	N	383.2

**ONC1CCCCS1**

ion formed	atom	deprotonation enthalpy (kcal/mol)
[O-]NC1CCCCS1	O	368.9

**ONC1CCCCSC1**

ion formed	atom	deprotonation enthalpy (kcal/mol)
[O-]NC1CCCCSC1	O	373.8
O[N-]C1CCCCSC1	N	381.7